**Computed conformers (isolated molecules, atoms numbered as in the SMILES, hydrogens last, ±0.004 eV)**

**CC[C@@H]1C=CC2=CC=C[C@H]21**

conformer  shape             ΔE (eV)
1          C1-C2-C3-C4 178°  0.000
2          C1-C2-C3-C4 -68°  0.024
3          C1-C2-C3-C4 56°   0.044

**COC(=O)[C@@H]1C=CC2=CC=C[C@@H]21**

conformer  shape                              ΔE (eV)
1          C1-O2-C3-O4 -3°; O2-C3-C5-C6 49°   0.000
2          C1-O2-C3-O4 3°; O2-C3-C5-C6 -159°  0.002

**COC(=O)[C@@H]1C=CC2=CC=C[C@H]21**

conformer  shape                               ΔE (eV)
1          C1-O2-C3-O4 -1°; O2-C3-C5-C6 -68°   0.000
2          C1-O2-C3-O4 0°; O2-C3-C5-C6 170°    0.016
3          C1-O2-C3-O4 175°; O2-C3-C5-C6 -81°  0.348